**Conformers, calculated (isolated molecules, atoms numbered as in the SMILES, hydrogens last, machine-learned potential, ±0.1 kcal/mol)**

O=C(/C=C(/O)C1CCC1)CB(O)O:

conformer: shape, ΔE (kcal/mol)
1: O1-C2-C3-C4 5°; C3-C4-O5-H15 2°; C3-C4-C6-C7 166°; O1-C2-C10-B11 39°; C2-C10-B11-O12 156°; hydrogen bond O13-H···O1 1.87 Å, 0.00
2: O1-C2-C3-C4 6°; C3-C4-O5-H15 2°; C3-C4-C6-C7 165°; O1-C2-C10-B11 41°; C2-C10-B11-O12 156°; hydrogen bond O13-H···O1 1.88 Å, 3.01
3: O1-C2-C3-C4 14°; C3-C4-O5-H15 4°; C3-C4-C6-C7 156°; O1-C2-C10-B11 -104°; C2-C10-B11-O12 159°, 4.20

CO[C@](O)(C=O)CCCl:

1: C1-O2-C3-O4 50°; O2-C3-O4-H13 -106°; O2-C3-C5-O6 110°; O2-C3-C7-C8 -177°; C3-C7-C8-Cl9 -70°; hydrogen bond O4-H···O6 2.02 Å, 0.00
2: C1-O2-C3-O4 52°; O2-C3-O4-H13 -111°; O2-C3-C5-O6 118°; O2-C3-C7-C8 -64°; C3-C7-C8-Cl9 -178°; hydrogen bond O4-H···O6 2.04 Å, 0.74
3: C1-O2-C3-O4 -54°; O2-C3-O4-H13 -104°; O2-C3-C5-O6 125°; O2-C3-C7-C8 45°; C3-C7-C8-Cl9 76°; hydrogen bond O4-H···O6 2.01 Å, 2.22
4: C1-O2-C3-O4 51°; O2-C3-O4-H13 -113°; O2-C3-C5-O6 122°; O2-C3-C7-C8 47°; C3-C7-C8-Cl9 180°; hydrogen bond O4-H···O6 2.03 Å, 2.27
5: C1-O2-C3-O4 -57°; O2-C3-O4-H13 -97°; O2-C3-C5-O6 118°; O2-C3-C7-C8 46°; C3-C7-C8-Cl9 -178°; hydrogen bond O4-H···O6 2.06 Å, 2.73

O=CCC(=O)/C=C/[C@H]1CO1:

1: O1-C2-C3-C4 -112°; C2-C3-C4-O5 -98°; C3-C4-C6-C7 -5°; C6-C7-C8-C9 -68°, 0.00
2: O1-C2-C3-C4 -129°; C2-C3-C4-O5 1°; C3-C4-C6-C7 -180°; C6-C7-C8-C9 -68°, 0.59
3: O1-C2-C3-C4 -11°; C2-C3-C4-O5 -102°; C3-C4-C6-C7 -6°; C6-C7-C8-C9 146°, 0.60
4: O1-C2-C3-C4 -1°; C2-C3-C4-O5 -114°; C3-C4-C6-C7 178°; C6-C7-C8-C9 -65°, 0.80
5: O1-C2-C3-C4 -128°; C2-C3-C4-O5 0°; C3-C4-C6-C7 1°; C6-C7-C8-C9 -68°, 0.98